## Computed bond dissociation enthalpies (isolated molecules, 298.15 K, ±0.6 kcal/mol)

### CS(=O)(=O)c1ccc2cc(Br)oc2c1

| bond | radicals formed | bond dissociation enthalpy (kcal/mol) |
| --- | --- | --- |
| C-H | CS(=O)(=O)c1ccc2[c]c(Br)oc2c1 + hydrogen atom, [H] | 121.7 |
| C-H | CS(=O)(=O)c1[c]c2oc(Br)cc2cc1 + hydrogen atom, [H] | 117.2 |
| C-H | CS(=O)(=O)c1[c]cc2cc(Br)oc2c1 + hydrogen atom, [H] | 115.0 |
| C-H | CS(=O)(=O)c1c[c]c2cc(Br)oc2c1 + hydrogen atom, [H] | 114.2 |
| C-H | [CH2]S(=O)(=O)c1ccc2cc(Br)oc2c1 + hydrogen atom, [H] | 104.2 |
| C-Br | CS(=O)(=O)c1ccc2c[c]oc2c1 + bromine atom, [Br] | 85.9 |
| C-S | C[S](=O)=O + Brc1cc2cc[c]cc2o1 | 83.4 |
| C-S | methyl radical, [CH3] + O=[S](=O)c1ccc2cc(Br)oc2c1 | 71.9 |

### CS(=O)(=O)c1ccc2cc(C(F)(F)F)oc2c1

| bond | radicals formed | bond dissociation enthalpy (kcal/mol) |
| --- | --- | --- |
| C-H | CS(=O)(=O)c1ccc2[c]c(C(F)(F)F)oc2c1 + hydrogen atom, [H] | 121.7 |
| C-H | CS(=O)(=O)c1[c]c2oc(C(F)(F)F)cc2cc1 + hydrogen atom, [H] | 117.3 |
| C-F | CS(=O)(=O)c1ccc2cc([C](F)F)oc2c1 + fluorine atom, [F] | 116.3 |
| C-H | CS(=O)(=O)c1[c]cc2cc(C(F)(F)F)oc2c1 + hydrogen atom, [H] | 115.1 |
| C-H | CS(=O)(=O)c1c[c]c2cc(C(F)(F)F)oc2c1 + hydrogen atom, [H] | 114.3 |
| C-C | CS(=O)(=O)c1ccc2c[c]oc2c1 + F[C](F)F | 113.9 |
| C-H | [CH2]S(=O)(=O)c1ccc2cc(C(F)(F)F)oc2c1 + hydrogen atom, [H] | 104.3 |
| C-S | C[S](=O)=O + FC(F)(F)c1cc2cc[c]cc2o1 | 82.7 |
| C-S | methyl radical, [CH3] + O=[S](=O)c1ccc2cc(C(F)(F)F)oc2c1 | 72.1 |

### CS(=O)(=O)c1ccc2cc(CO)oc2c1

| bond | radicals formed | bond dissociation enthalpy (kcal/mol) |
| --- | --- | --- |
| C-H | CS(=O)(=O)c1ccc2[c]c(CO)oc2c1 + hydrogen atom, [H] | 120.6 |
| C-H | CS(=O)(=O)c1[c]c2oc(CO)cc2cc1 + hydrogen atom, [H] | 116.9 |
| C-H | CS(=O)(=O)c1[c]cc2cc(CO)oc2c1 + hydrogen atom, [H] | 114.9 |
| C-H | CS(=O)(=O)c1c[c]c2cc(CO)oc2c1 + hydrogen atom, [H] | 114.0 |
| C-C | CS(=O)(=O)c1ccc2c[c]oc2c1 + [CH2]O | 108.2 |
| O-H | CS(=O)(=O)c1ccc2cc(C[O])oc2c1 + hydrogen atom, [H] | 106.1 |
| C-H | [CH2]S(=O)(=O)c1ccc2cc(CO)oc2c1 + hydrogen atom, [H] | 104.2 |
| C-S | C[S](=O)=O + OCc1cc2cc[c]cc2o1 | 83.6 |
| C-H | CS(=O)(=O)c1ccc2cc([CH]O)oc2c1 + hydrogen atom, [H] | 79.5 |
| C-O | [CH2]c1cc2ccc(S(C)(=O)=O)cc2o1 + hydroxyl radical, [OH] | 77.2 |
| C-S | methyl radical, [CH3] + O=[S](=O)c1ccc2cc(CO)oc2c1 | 71.8 |

### CS(=O)(=O)c1ccc2cc(F)oc2c1

| bond | radicals formed | bond dissociation enthalpy (kcal/mol) |
| --- | --- | --- |
| C-F | CS(=O)(=O)c1ccc2c[c]oc2c1 + fluorine atom, [F] | 131.4 |
| C-H | CS(=O)(=O)c1ccc2[c]c(F)oc2c1 + hydrogen atom, [H] | 122.5 |
| C-H | CS(=O)(=O)c1[c]c2oc(F)cc2cc1 + hydrogen atom, [H] | 117.2 |
| C-H | CS(=O)(=O)c1[c]cc2cc(F)oc2c1 + hydrogen atom, [H] | 114.9 |
| C-H | CS(=O)(=O)c1c[c]c2cc(F)oc2c1 + hydrogen atom, [H] | 114.2 |
| C-H | [CH2]S(=O)(=O)c1ccc2cc(F)oc2c1 + hydrogen atom, [H] | 104.1 |
| C-S | C[S](=O)=O + Fc1cc2cc[c]cc2o1 | 83.7 |
| C-S | methyl radical, [CH3] + O=[S](=O)c1ccc2cc(F)oc2c1 | 71.9 |